## Electron affinities of radicals (calculated, isolated molecules, 298.15 K, ±1.9 kJ/mol)

{"radical": "[C]#CCCC(=O)OC", "anion": "[C-]#CCCC(=O)OC", "electron_affinity_kj_per_mol": 289}
{"radical": "C#CC[CH]C(=O)OC", "anion": "C#CC[CH-]C(=O)OC", "electron_affinity_kj_per_mol": 172}